## Computed reaction enthalpies from bond strengths (gas phase, 298.15 K, bond dissociation enthalpies in kJ/mol, ±2 kJ/mol)

FC1CCN(C(F)(F)F)C1 + hydrogen fluoride, F → fluorine, FF + FC(F)(F)N1CCCC1
Broken: F-C in FC1CCN(C(F)(F)F)C1 471.0, F-H in hydrogen fluoride, F 570.3
Formed: F-F in fluorine, FF 160.4, C-H in FC(F)(F)N1CCCC1 407.6
ΔH = 1041.3 - 568.0 = 473.3 kJ/mol

C=C=CCC(=O)OC + hydrogen peroxide, OO → methyl hydroperoxide, COO + C=C=CCC(=O)O
Broken: O-C in C=C=CCC(=O)OC 418.2, O-O in hydrogen peroxide, OO 209.5
Formed: O-O in methyl hydroperoxide, COO 184.3, C-O in C=C=CCC(=O)O 456.0
ΔH = 627.7 - 640.3 = -12.6 kJ/mol

O=CCC#CCCO + hydrogen chloride, Cl → OCCC#CCCl + formaldehyde, C=O
Broken: C-C in O=CCC#CCCO 302.5, Cl-H in hydrogen chloride, Cl 431.1
Formed: C-Cl in OCCC#CCCl 294.0, C-H in formaldehyde, C=O 368.5
ΔH = 733.6 - 662.5 = 71.1 kJ/mol

CC(Cl)C(F)(F)F + ammonia, N → CC(N)C(F)(F)F + hydrogen chloride, Cl
Broken: C-Cl in CC(Cl)C(F)(F)F 342.8, N-H in ammonia, N 448.6
Formed: C-N in CC(N)C(F)(F)F 369.5, Cl-H in hydrogen chloride, Cl 431.1
ΔH = 791.4 - 800.6 = -9.2 kJ/mol

COC(=O)CNc1cccc(C(C)=O)c1 + methane, C → ethane, CC + COC(=O)CNc1cccc(C=O)c1
Broken: C-C in COC(=O)CNc1cccc(C(C)=O)c1 355.5, C-H in methane, C 438.0
Formed: C-C in ethane, CC 376.5, C-H in COC(=O)CNc1cccc(C=O)c1 378.7
ΔH = 793.5 - 755.2 = 38.3 kJ/mol